Reaction energies (calculated, gas phase, 298.15 K, from a machine-learned potential, ±2 kJ/mol)

reaction: type, reaction enthalpy (kJ/mol)
O=C(O)c1ncon1 + CN = CNC(=O)c1ncon1 + O: condensation of the acid with methylamine, -49
O=C(O)c1ncsn1 = c1ncsn1 + O=C=O: loss of carbon dioxide, -43